## Effects of one substituent (calculated, gas phase, 298.15 K, ±0.02 eV)

### Bond dissociation enthalpy

substituent: molecule | product | bond dissociation enthalpy (eV)
- vinyl: C=CCOc1ccccc1 | C=C[CH]Oc1ccccc1 + [H] | 3.545
- acetyl: CC(=O)COc1ccccc1 | CC(=O)[CH]Oc1ccccc1 + [H] | 3.748
- methoxycarbonyl: COC(=O)COc1ccccc1 | COC(=O)[CH]Oc1ccccc1 + [H] | 3.870
- methyl: CCOc1ccccc1 | C[CH]Oc1ccccc1 + [H] | 4.166
- dimethylamino: CN(C)COc1ccccc1 | CN(C)[CH]Oc1ccccc1 + [H] | 4.180
- isopropyl: CC(C)COc1ccccc1 | CC(C)[CH]Oc1ccccc1 + [H] | 4.186
- bromo: BrCOc1ccccc1 | Br[CH]Oc1ccccc1 + [H] | 4.214
- fluoro: FCOc1ccccc1 | F[CH]Oc1ccccc1 + [H] | 4.336

### Deprotonation enthalpy

substituent: molecule | product | deprotonation enthalpy (eV)
- nitro: NCC(O)C[N+](=O)[O-] | NCC(O)[CH-][N+](=O)[O-] | 14.983
- formyl: NCC(O)CC=O | NCC(O)[CH-]C=O | 15.269
- acetyl: CC(=O)CC(O)CN | CC(=O)[CH-]C(O)CN | 15.291
- carboxy: NCC(O)CC(=O)O | NCC(O)[CH-]C(=O)O | 15.471
- methoxycarbonyl: COC(=O)CC(O)CN | COC(=O)[CH-]C(O)CN | 15.681
- cyano: N#CCC(O)CN | N#C[CH-]C(O)CN | 15.698
- carbamoyl: NCC(O)CC(N)=O | NCC(O)[CH-]C(N)=O | 15.741
- methylsulfonyl: CS(=O)(=O)CC(O)CN | CS(=O)(=O)[CH-]C(O)CN | 15.771

### Proton affinity

substituent: molecule | product | proton affinity (eV)
- nitro: CSCOC(=O)C(N)[N+](=O)[O-] | CSCOC(=[OH+])C(N)[N+](=O)[O-] | 8.462
- hydroxy: CSCOC(=O)C(N)O | CSCOC(=[OH+])C(N)O | 8.856
- formyl: CSCOC(=O)C(N)C=O | CSCOC(=[OH+])C(N)C=O | 8.930
- carboxy: CSCOC(=O)C(N)C(=O)O | CSCOC(=[OH+])C(N)C(=O)O | 8.968
- methylthio: CSCOC(=O)C(N)SC | CSCOC(=[OH+])C(N)SC | 9.032
- ethynyl: C#CC(N)C(=O)OCSC | C#CC(N)C(=[OH+])OCSC | 9.064
- phenyl: CSCOC(=O)C(N)c1ccccc1 | CSCOC(=[OH+])C(N)c1ccccc1 | 9.298
- isopropyl: CSCOC(=O)C(N)C(C)C | CSCOC(=[OH+])C(N)C(C)C | 9.340